Enthalpies of isomers (computed, isolated molecules, 298.15 K)

C7H11NO2 (±0.8 kJ/mol):

isomer: ΔH relative to the lowest isomer listed (kJ/mol)
C#CC/C(CCOC)=N/O: 0
C#CC/C(CCOC)=N\O: 4

C8H12O3 (±0.9 kJ/mol):

O=C(CC1CC1)[C@@H](O)[C@H]1CO1: 4
O=C(CC1CC1)[C@@H](O)[C@@H]1CO1: 0

C9H13PS (±2 kJ/mol):

C=CCc1ccc(P(C)C)s1: 77
CS[P@@H]CCc1ccccc1: 0
CSc1ccccc1P(C)C: 18

C16H19N5O2 (±1.4 kJ/mol):

Oc1ncnc2cc(/N=N/[C@@H]3CN[C@@H]4OCCC[C@@H]4C3)ccc12: 0
Oc1ncnc2cc(/N=N/[C@@H]3CN[C@@H]4OCCC[C@H]4C3)ccc12: 6
Oc1ncnc2cc(/N=N/[C@@H]3CN[C@H]4OCCC[C@H]4C3)ccc12: 8

C7H14O2 (±0.8 kJ/mol):

CO[C@@H]1CC[C@H](CO)C1: 0
CO[C@@H]1CC[C@@H](CO)C1: 9

C16H27F3N2O2S (±4 kJ/mol):

COC[C@@H]1C[C@@H]2CCSCN[C@]12O[C@H](C(F)(F)F)C1(N)CCCC1: 134
C[C@@H]([C@@H]1NC[C@](N)(OC(F)(F)F)CS1)[C@]12CCCC[C@H]1CCCO2: 0